Conformers, calculated (gas phase, atoms numbered as in the SMILES, hydrogens last, from a machine-learned potential, ±0.1 kcal/mol)

C(=N\[C@@H]1CC[C@@H]2NCC[C@@H]21)/c1ccccc1:

conformer: shape | relative energy (kcal/mol)
1: C1-N2-C3-C4 -119°; N2-C1-C11-C12 1° | 0.00
2: C1-N2-C3-C4 -122°; N2-C1-C11-C12 1° | 0.36
3: C1-N2-C3-C4 -122°; N2-C1-C11-C12 -179° | 0.54
4: C1-N2-C3-C4 -119°; N2-C1-C11-C12 -179° | 1.55

C(=N/[C@@H]1CC[C@H]2NCCC[C@@H]12)/C1CC1:

1: C1-N2-C3-C4 -139°; N2-C1-C12-C13 153°; C5 on C6 equatorial; C3 on C11 axial | 0.00
2: C1-N2-C3-C4 -143°; N2-C1-C12-C13 -140°; C5 on C6 equatorial; C3 on C11 axial | 1.62
3: C1-N2-C3-C4 -137°; N2-C1-C12-C13 -144°; C5 on C6 equatorial; C3 on C11 axial | 1.63

C(=N/[C@@H]1CC[C@H]2NCCC[C@H]12)/C1CC1:

1: C1-N2-C3-C4 -80°; N2-C1-C12-C13 146°; C5 on C6 equatorial; C3 on C11 equatorial | 0.00
2: C1-N2-C3-C4 -135°; N2-C1-C12-C13 146°; C5 on C6 equatorial; C3 on C11 equatorial | 0.05
3: C1-N2-C3-C4 -128°; N2-C1-C12-C13 147°; C5 on C6 equatorial; C3 on C11 equatorial | 0.08
4: C1-N2-C3-C4 -113°; N2-C1-C12-C13 145°; C5 on C6 equatorial; C3 on C11 equatorial | 0.11
5: C1-N2-C3-C4 -131°; N2-C1-C12-C13 148°; C5 on C6 equatorial; C3 on C11 equatorial | 0.84

C(=N\[C@@H]1CC[C@@H]2NCCC[C@H]21)/C1CC1:

1: C1-N2-C3-C4 -124°; N2-C1-C12-C13 -145°; C5 on C6 equatorial; C3 on C11 equatorial | 0.00
2: C1-N2-C3-C4 -127°; N2-C1-C12-C13 44°; C5 on C6 equatorial; C3 on C11 equatorial | 0.18
3: C1-N2-C3-C4 -126°; N2-C1-C12-C13 -147°; C5 on C6 equatorial; C3 on C11 equatorial | 0.58
4: C1-N2-C3-C4 -121°; N2-C1-C12-C13 40°; C5 on C6 equatorial; C3 on C11 equatorial | 0.77